A distorted molecule: calculated positions (Å) and forces (kcal/mol/Å, ±0.2); atoms in the order of the SMILES, hydrogens last

**CSCC(=O)SCCc1ccccc1**

Energy above the relaxed shape: 5.3 kcal/mol

28
positions, forces
C 0.205 -2.862 0.371 0.7 0.3 -0.2
S -1.232 -2.687 -0.699 -0.2 0.0 0.2
C -2.384 -1.925 0.467 0.5 0.5 -1.9
C -1.905 -0.548 0.857 0.3 4.3 1.5
O -1.152 -0.355 1.780 0.8 0.2 1.2
S -2.546 0.733 -0.191 -4.2 8.1 -0.6
C -1.704 2.223 0.460 88.6 -95.1 1.2
C -0.471 2.579 -0.432 -16.3 9.3 4.3
C 0.628 1.555 -0.501 -5.0 -1.4 4.8
C 1.554 1.447 0.539 -0.1 -0.1 -0.5
C 2.574 0.505 0.488 -0.1 0.6 0.4
C 2.681 -0.348 -0.607 0.0 0.0 -0.2
C 1.758 -0.257 -1.641 0.1 -0.2 -0.6
C 0.738 0.688 -1.586 -0.4 0.3 -0.2
H -0.030 -3.493 1.225 -0.1 -0.1 0.2
H 0.566 -1.893 0.706 -0.2 -0.4 -0.1
H 0.974 -3.342 -0.231 -0.2 0.1 0.1
H -2.468 -2.534 1.365 0.0 0.0 0.5
H -3.344 -1.878 -0.044 -0.1 0.1 0.0
H -1.308 1.876 1.451 -12.7 11.6 -14.6
H -2.369 2.967 0.540 -54.6 61.3 6.2
H -0.837 2.797 -1.436 1.6 0.3 -0.8
H -0.073 3.512 -0.026 1.6 0.4 -1.3
H 1.475 2.108 1.392 0.0 0.0 0.1
H 3.286 0.440 1.299 0.1 -0.1 0.1
H 3.476 -1.078 -0.651 0.1 -0.1 0.1
H 1.829 -0.920 -2.493 -0.1 0.1 0.2
H 0.020 0.753 -2.393 -0.1 -0.2 0.0